# Reaction energies (computed, gas phase, 298.15 K, machine-learned potential, ±0.9 kcal/mol)

{"reaction": "C#CCC(=O)c1cccc(C(N)=O)c1 + ClCl ⇌ C#CCC(=O)c1ccc(Cl)c(C(N)=O)c1 + Cl", "delta_h_kcal_per_mol": -26.4, "gibbs_energy_of_reaction_kcal_per_mol": -25.8}
{"reaction": "C#CCC(=O)c1cccc(CN)c1 + C ⇌ C#CCC + NCc1cccc(C=O)c1", "delta_h_kcal_per_mol": 6.3, "gibbs_energy_of_reaction_kcal_per_mol": 3.8}
{"reaction": "C#CCC(=O)c1cccc(CO)c1 + ClCl ⇌ C#CC(Cl)C(=O)c1cccc(CO)c1 + Cl", "delta_h_kcal_per_mol": -23.5, "gibbs_energy_of_reaction_kcal_per_mol": -22.8}
{"reaction": "C#CCC(=O)c1cccc(N(C)C)c1 + O[N+](=O)[O-] ⇌ C#CCC(=O)c1cc(N(C)C)ccc1[N+](=O)[O-] + O", "delta_h_kcal_per_mol": -28.4, "gibbs_energy_of_reaction_kcal_per_mol": -27.0}
{"reaction": "C#CCC(=O)c1cccc(NC(C)=O)c1 + ClCl ⇌ C#CCC(=O)c1cc(NC(C)=O)ccc1Cl + Cl", "delta_h_kcal_per_mol": -25.2, "gibbs_energy_of_reaction_kcal_per_mol": -24.6}
{"reaction": "C#CCC(=O)c1cccc(OC(C)=O)c1 + CN ⇌ C#CCC(=NC)c1cccc(OC(C)=O)c1 + O", "delta_h_kcal_per_mol": -0.5, "gibbs_energy_of_reaction_kcal_per_mol": 0.8}